## Computed enthalpies of isomers (isolated molecules, 298.15 K)

### C5H7NO2S (±0.19 kcal/mol)

| isomer | enthalpy above the lowest of these (kcal/mol) |
| --- | --- |
| CC(=O)CC(=O)/N=C/S | 0.0 |
| CC(=O)CC(=O)/N=C\S | 0.1 |

### C7H9F (±0.18 kcal/mol)

| isomer | enthalpy above the lowest of these (kcal/mol) |
| --- | --- |
| C=C/C=C(\F)C1CC1 | 0.0 |
| C=C/C=C(/F)C1CC1 | 1.4 |

### C15H24N6 (±0.3 kcal/mol)

| isomer | enthalpy above the lowest of these (kcal/mol) |
| --- | --- |
| C(=N/[C@H](Cn1cnnn1)C1CC1)/[C@H]1CCC[C@@H]2CC[C@H]2N1 | 1.8 |
| C(=N/[C@H](Cn1cnnn1)C1CC1)/[C@H]1CCC[C@@H]2CC[C@@H]2N1 | 1.9 |
| C(=N/[C@H](Cn1cnnn1)C1CC1)/[C@@H]1CCC[C@H]2CC[C@@H]2N1 | 0.2 |
| C(=N/[C@H](Cn1cnnn1)C1CC1)/[C@H]1CCC[C@H]2CC[C@@H]2N1 | 0.0 |

### C5H2N2O2S (±0.5 kcal/mol)

| isomer | enthalpy above the lowest of these (kcal/mol) |
| --- | --- |
| C#Cc1csc([N+](=O)[O-])n1 | 113.3 |
| N#Cc1csc(C(=O)O)n1 | 0.0 |
| C#Cc1nc([N+](=O)[O-])cs1 | 111.1 |
| N#Cc1ccc([N+](=O)[O-])s1 | 79.2 |
| N#Cc1cscc1[N+](=O)[O-] | 78.3 |